**Bond dissociation enthalpy by substituent, calculated (isolated molecules, 298.15 K, ±0.6 kcal/mol)**

| substituent | molecule | product | bond dissociation enthalpy (kcal/mol) |
| --- | --- | --- | --- |
| tert-butyl | CC(C)(C)c1ccc2ccc(C=O)cc2n1 | CC(C)(C)c1c[c]c2ccc(C=O)cc2n1 + [H] | 112.3 |
| ethyl | CCc1ccc2ccc(C=O)cc2n1 | CCc1c[c]c2ccc(C=O)cc2n1 + [H] | 112.5 |
| cyclopropyl | O=Cc1ccc2ccc(C3CC3)nc2c1 | O=Cc1ccc2[c]cc(C3CC3)nc2c1 + [H] | 112.6 |
| phenyl | O=Cc1ccc2ccc(-c3ccccc3)nc2c1 | O=Cc1ccc2[c]cc(-c3ccccc3)nc2c1 + [H] | 112.6 |
| methylthio | CSc1ccc2ccc(C=O)cc2n1 | CSc1c[c]c2ccc(C=O)cc2n1 + [H] | 112.8 |
| formyl | O=Cc1ccc2ccc(C=O)nc2c1 | O=Cc1ccc2[c]cc(C=O)nc2c1 + [H] | 112.9 |
| mercapto | O=Cc1ccc2ccc(S)nc2c1 | O=Cc1ccc2[c]cc(S)nc2c1 + [H] | 112.9 |
| hydroxymethyl | O=Cc1ccc2ccc(CO)nc2c1 | O=Cc1ccc2[c]cc(CO)nc2c1 + [H] | 112.9 |
| acetamido | CC(=O)Nc1ccc2ccc(C=O)cc2n1 | CC(=O)Nc1c[c]c2ccc(C=O)cc2n1 + [H] | 113.0 |
| trifluoromethyl | O=Cc1ccc2ccc(C(F)(F)F)nc2c1 | O=Cc1ccc2[c]cc(C(F)(F)F)nc2c1 + [H] | 113.4 |
| fluoro | O=Cc1ccc2ccc(F)nc2c1 | O=Cc1ccc2[c]cc(F)nc2c1 + [H] | 113.6 |
| nitro | O=Cc1ccc2ccc([N+](=O)[O-])nc2c1 | O=Cc1ccc2[c]cc([N+](=O)[O-])nc2c1 + [H] | 113.7 |

| substituent | molecule | product | bond dissociation enthalpy (kcal/mol) |
| --- | --- | --- | --- |
| amino | CC(C=O)CN | C[CH]C=O + [CH2]N | 72.5 |
| methoxy | COCC(C)C=O | [CH2]OC + C[CH]C=O | 75.7 |
| hydroxy | CC(C=O)CO | C[CH]C=O + [CH2]O | 77.3 |
| tert-butyl | CC(C=O)CC(C)(C)C | C[CH]C=O + [CH2]C(C)(C)C | 77.5 |
| isopropyl | CC(C)CC(C)C=O | [CH2]C(C)C + C[CH]C=O | 78.3 |
| bromo | CC(C=O)CBr | C[CH]C=O + [CH2]Br | 78.5 |
| aminomethyl | CC(C=O)CCN | C[CH]C=O + [CH2]CN | 79.2 |
| nitro | CC(C=O)C[N+](=O)[O-] | C[CH]C=O + [CH2][N+](=O)[O-] | 79.3 |
| benzyl | CC(C=O)CCc1ccccc1 | C[CH]C=O + [CH2]Cc1ccccc1 | 79.5 |
| fluoro | CC(C=O)CF | C[CH]C=O + [CH2]F | 80.4 |
| trifluoromethyl | CC(C=O)CC(F)(F)F | C[CH]C=O + [CH2]C(F)(F)F | 81.2 |
| methylsulfonyl | CC(C=O)CS(C)(=O)=O | C[CH]C=O + [CH2]S(C)(=O)=O | 81.9 |

| substituent | molecule | product | bond dissociation enthalpy (kcal/mol) |
| --- | --- | --- | --- |
| dimethylamino | CN(C)c1cccc(C(=O)OCCN)c1 | CN(C)c1cccc(C([O])=O)c1 + [CH2]CN | 89.8 |
| ethyl | CCc1cccc(C(=O)OCCN)c1 | CCc1cccc(C([O])=O)c1 + [CH2]CN | 89.9 |
| tert-butyl | CC(C)(C)c1cccc(C(=O)OCCN)c1 | CC(C)(C)c1cccc(C([O])=O)c1 + [CH2]CN | 90.0 |
| isopropyl | CC(C)c1cccc(C(=O)OCCN)c1 | CC(C)c1cccc(C([O])=O)c1 + [CH2]CN | 90.1 |
| methyl | Cc1cccc(C(=O)OCCN)c1 | Cc1cccc(C([O])=O)c1 + [CH2]CN | 90.1 |
| cyclopropyl | NCCOC(=O)c1cccc(C2CC2)c1 | [CH2]CN + [O]C(=O)c1cccc(C2CC2)c1 | 90.2 |
| acetoxy | CC(=O)Oc1cccc(C(=O)OCCN)c1 | CC(=O)Oc1cccc(C([O])=O)c1 + [CH2]CN | 90.7 |
| mercapto | NCCOC(=O)c1cccc(S)c1 | [CH2]CN + [O]C(=O)c1cccc(S)c1 | 90.7 |
| acetyl | CC(=O)c1cccc(C(=O)OCCN)c1 | CC(=O)c1cccc(C([O])=O)c1 + [CH2]CN | 90.8 |
| fluoro | NCCOC(=O)c1cccc(F)c1 | [CH2]CN + [O]C(=O)c1cccc(F)c1 | 90.9 |
| carbamoyl | NCCOC(=O)c1cccc(C(N)=O)c1 | [CH2]CN + NC(=O)c1cccc(C([O])=O)c1 | 91.1 |
| bromo | NCCOC(=O)c1cccc(Br)c1 | [CH2]CN + [O]C(=O)c1cccc(Br)c1 | 91.2 |